**Vibrations, computed (gas phase, harmonic)**

**OCC[C@]12CCN[C@H]1CC[C@@H]2O[C@H](O)CN1CCc2n[nH]cc2C1, C17H28N4O3**

Frequencies (harmonic, cm-1): 8, 19, 34, 53, 57, 95, 99, 125, 162, 170, 186, 197, 224, 228, 244, 259, 268, 305, 313, 341, 372, 387, 408, 424, 440, 464, 490, 503, 508, 540, 564, 606, 610, 638, 652, 669, 677, 698, 715, 725, 747, 763, 799, 802, 826, 840, 847, 866, 890, 903, 918, 926, 936, 951, 955, 964, 965, 975, 987, 1005, 1012, 1035, 1047, 1051, 1062, 1073, 1085, 1091, 1110, 1122, 1125, 1132, 1149, 1155, 1163, 1166, 1176, 1196, 1216, 1219, 1226, 1240, 1247, 1255, 1259, 1283, 1290, 1291, 1303, 1313, 1323, 1330, 1334, 1341, 1345, 1357, 1366, 1374, 1381, 1383, 1388, 1389, 1401, 1411, 1425, 1428, 1436, 1474, 1481, 1482, 1484, 1487, 1493, 1494, 1495, 1498, 1504, 1509, 1514, 1530, 1536, 1611, 2995, 3000, 3015, 3025, 3031, 3033, 3040, 3043, 3043, 3046, 3061, 3068, 3079, 3080, 3085, 3089, 3092, 3093, 3097, 3099, 3123, 3131, 3134, 3261, 3522, 3584, 3623, 3689
Zero-point energy: 12.499 eV
Entropy at 298.15 K (vibrations below 60 cm^-1 counted as 60): 626.5 J/(mol K)
Rotational constants (GHz): 0.417, 0.135, 0.118

**OCC[C@]12CCN[C@@H]1CC[C@H]2O[C@H](O)CN1CCc2n[nH]cc2C1, C17H28N4O3**

Frequencies (harmonic, cm-1): 19, 20, 29, 57, 69, 77, 87, 128, 139, 163, 178, 198, 199, 243, 259, 270, 272, 291, 300, 302, 326, 384, 390, 420, 429, 436, 476, 495, 504, 514, 538, 570, 582, 594, 619, 638, 651, 679, 712, 731, 764, 768, 801, 803, 819, 826, 852, 873, 893, 899, 909, 928, 930, 947, 964, 977, 996, 1000, 1009, 1016, 1019, 1040, 1070, 1075, 1079, 1092, 1096, 1104, 1128, 1131, 1138, 1144, 1171, 1179, 1182, 1193, 1201, 1203, 1217, 1226, 1228, 1247, 1250, 1256, 1264, 1268, 1274, 1294, 1308, 1311, 1323, 1329, 1331, 1334, 1344, 1355, 1363, 1371, 1385, 1397, 1398, 1409, 1416, 1420, 1432, 1440, 1451, 1470, 1480, 1483, 1488, 1489, 1493, 1498, 1501, 1511, 1514, 1518, 1523, 1535, 1540, 1625, 2930, 2940, 2947, 2972, 2984, 2995, 3008, 3033, 3048, 3051, 3065, 3067, 3074, 3077, 3079, 3079, 3086, 3092, 3098, 3102, 3110, 3127, 3139, 3263, 3496, 3533, 3665, 3692
Zero-point energy: 12.477 eV
Entropy at 298.15 K (vibrations below 60 cm^-1 counted as 60): 635.5 J/(mol K)
Rotational constants (GHz): 0.663, 0.087, 0.087

**Cl[C@H]1CCCSC[C@@H]1Oc1ccncc1/N=C/c1cccnc1, C17H18ClN3OS**

Frequencies (harmonic, cm-1): 19, 26, 37, 42, 62, 71, 92, 111, 134, 146, 159, 183, 214, 240, 268, 272, 303, 320, 340, 369, 383, 391, 400, 425, 468, 479, 515, 541, 573, 589, 604, 622, 634, 671, 696, 719, 720, 757, 782, 799, 817, 822, 845, 865, 876, 890, 909, 940, 944, 947, 957, 978, 988, 1004, 1008, 1014, 1044, 1053, 1057, 1064, 1067, 1116, 1125, 1137, 1191, 1198, 1204, 1217, 1222, 1239, 1244, 1255, 1264, 1278, 1279, 1288, 1292, 1309, 1327, 1337, 1358, 1368, 1386, 1394, 1397, 1411, 1438, 1458, 1459, 1468, 1486, 1500, 1519, 1523, 1601, 1618, 1628, 1641, 1684, 3024, 3028, 3038, 3039, 3059, 3064, 3076, 3103, 3105, 3110, 3113, 3159, 3174, 3177, 3182, 3199, 3205, 3212
Zero-point energy: 8.877 eV
Entropy at 298.15 K (vibrations below 60 cm^-1 counted as 60): 621.0 J/(mol K)
Rotational constants (GHz): 0.283, 0.174, 0.118